Electron affinities of radicals, computed (isolated molecules, 298.15 K, ±0.5 kcal/mol)

radical,anion,electron affinity (kcal/mol)
[CH2]C(=O)COC[N+](=O)[O-],[CH2-]C(=O)COC[N+](=O)[O-],58.8
CC(=O)[CH]OC[N+](=O)[O-],CC(=O)[CH-]OC[N+](=O)[O-],50.3